# Geometry and vibrations, computed (isolated molecules, Å, at the energy minimum)

## C=C(C)[C@H](O)C(=O)CO, C6H10O3

Vibrational wavenumbers, cm⁻¹: 55, 64, 100, 137, 174, 235, 260, 348, 366, 395, 410, 419, 457, 558, 577, 719, 765, 814, 900, 932, 992, 996, 1048, 1065, 1077, 1146, 1178, 1239, 1276, 1311, 1322, 1340, 1415, 1425, 1458, 1460, 1485, 1488, 1504, 1707, 1762, 3000, 3022, 3030, 3053, 3102, 3141, 3145, 3235, 3722, 3746
Zero-point energy: 98.0 kcal/mol
Entropy at 298.15 K (vibrations below 60 cm^-1 counted as 60): 415.6 J/(mol K)
Rotational constants (GHz): 2.275, 1.181, 0.959

19
C=C(C)[C@H](O)C(=O)CO
C 0.9887 -1.1994 1.6356
C 0.6908 -0.0605 1.0097
C 0.0439 1.1118 1.6798
C 0.9943 0.1020 -0.4605
O 1.7690 1.2473 -0.6959
C -0.2910 0.1774 -1.2709
O -0.4817 1.1042 -2.0316
C -1.3208 -0.9124 -1.1260
O -2.3755 -0.7428 -2.0275
H 0.7553 -1.3422 2.6815
H 1.4795 -2.0124 1.1178
H 0.6877 1.9866 1.6062
H -0.9019 1.3699 1.1968
H -0.1524 0.9013 2.7282
H 1.5261 -0.7929 -0.8065
H 1.3091 1.7505 -1.3812
H -1.6791 -0.8997 -0.0918
H -0.8326 -1.8794 -1.2789
H -2.2094 0.0908 -2.4849

## C=C(C)CC(=O)[C@H](C)O, C7H12O2

Vibrational wavenumbers, cm⁻¹: 47, 64, 81, 130, 187, 216, 259, 322, 380, 392, 405, 432, 458, 515, 582, 674, 756, 765, 852, 923, 928, 941, 996, 1019, 1059, 1068, 1118, 1136, 1197, 1230, 1283, 1314, 1329, 1358, 1406, 1422, 1439, 1452, 1468, 1491, 1500, 1502, 1507, 1706, 1760, 3010, 3028, 3047, 3051, 3088, 3107, 3130, 3134, 3142, 3144, 3234, 3712
Zero-point energy: 112.8 kcal/mol
Entropy at 298.15 K (vibrations below 60 cm^-1 counted as 60): 419.9 J/(mol K)
Rotational constants (GHz): 2.340, 1.125, 0.957

21
C=C(C)CC(=O)[C@H](C)O
C -0.4938 -1.8279 -1.3934
C 0.1726 -0.6734 -1.3513
C 1.6403 -0.5741 -1.6405
C -0.5152 0.6252 -1.0166
C 0.0497 1.2769 0.2275
O 0.4704 2.4151 0.2224
C 0.0889 0.4730 1.5169
C -1.3074 0.0378 1.9420
O 0.6926 1.2330 2.5302
H 0.0062 -2.7529 -1.6450
H -1.5544 -1.8743 -1.1875
H 1.8210 0.1128 -2.4688
H 2.1848 -0.1782 -0.7803
H 2.0597 -1.5447 -1.8941
H -1.5816 0.4527 -0.8631
H -0.3949 1.3444 -1.8272
H 0.6919 -0.4212 1.3213
H -1.9622 0.9035 2.0354
H -1.2386 -0.4459 2.9132
H -1.7370 -0.6674 1.2325
H 0.9070 2.0852 2.1264

## C=C(C)CC(=O)[C@H](O)C(=O)O, C7H10O4

Vibrational wavenumbers, cm⁻¹: 23, 49, 64, 99, 134, 182, 191, 305, 326, 380, 402, 412, 466, 499, 584, 598, 610, 658, 719, 767, 781, 820, 906, 924, 939, 958, 998, 1039, 1073, 1119, 1169, 1203, 1233, 1269, 1314, 1323, 1338, 1405, 1418, 1421, 1454, 1473, 1489, 1501, 1703, 1761, 1840, 3030, 3062, 3067, 3089, 3133, 3136, 3144, 3238, 3623, 3645
Zero-point energy: 105.1 kcal/mol
Entropy at 298.15 K (vibrations below 60 cm^-1 counted as 60): 445.0 J/(mol K)
Rotational constants (GHz): 1.717, 0.783, 0.626

21
C=C(C)CC(=O)[C@H](O)C(=O)O
C -0.7331 -2.0427 0.9393
C 0.4128 -1.3649 0.8534
C 1.7077 -1.9887 0.4294
C 0.4620 0.1143 1.1706
C 0.6103 0.9055 -0.0981
O 1.6406 1.4423 -0.4448
C -0.5809 0.9912 -1.0600
O -0.1921 1.6713 -2.2225
C -1.7763 1.6910 -0.4025
O -2.3532 1.2384 0.5471
O -2.1125 2.8377 -0.9857
H -0.7719 -3.0979 0.7061
H -1.6497 -1.5558 1.2424
H 2.4454 -1.9196 1.2303
H 1.5726 -3.0360 0.1700
H 2.1316 -1.4691 -0.4324
H -0.4604 0.4130 1.6650
H 1.3214 0.3460 1.7989
H -0.9033 -0.0276 -1.2875
H 0.7394 1.9079 -2.0767
H -1.5103 2.9437 -1.7423